**Interaction energies, computed (gas phase, molecules kept rigid in the shapes that they have in contact, zero with the same shapes far apart, from a machine-learned potential, ±0.4 kJ/mol)**

N#C[C@@H](N)CS and COC, H···O:

distance (Å)	interaction energy (kJ/mol)
1.68	-16
1.88	-28
2.08	-31
2.28	-30
2.48	-26
2.78	-21
3.08	-16
3.58	-10
4.08	-6
5.08	-3
6.08	-1
8.08	0

O=CC[N+](=O)[O-] and c1ccccc1, C···C:

distance (Å)	interaction energy (kJ/mol)
2.92	-14
3.12	-24
3.32	-26
3.52	-25
3.72	-22
4.02	-17
4.32	-13
4.82	-8
5.32	-5
6.32	-2
7.32	-1
9.32	0

C1CO1 and [H][H], O···H:

distance (Å)	interaction energy (kJ/mol)
2.11	-1
2.31	-5
2.51	-5
2.71	-5
2.91	-4
3.21	-3
3.51	-2
4.01	-1
4.51	-1
5.51	0
6.51	0
8.51	0

CC(=O)C#[N+][O-] and O=c1cccc[nH]1, O···H:

distance (Å)	interaction energy (kJ/mol)
1.56	-24
1.76	-44
1.96	-49
2.16	-46
2.36	-41
2.66	-33
2.96	-26
3.46	-17
3.96	-12
4.96	-6
5.96	-4
7.96	-2